Isomers of C16H25N3O3 (computed, gas phase, 298.15 K, machine-learned potential, ±0.3 kcal/mol)

isomer: enthalpy above the lowest of these (kcal/mol)
- CO[C@@]1(Cc2cc[nH]n2)CCCC[C@H](C(C)=O)[C@@H]1NC(C)=O: 0.0
- CO[C@@]1(Cc2cc[nH]n2)CCCC[C@@H](C(C)=O)[C@H]1NC(C)=O: 0.8
- CO[C@@]1(Cc2cc[nH]n2)CCCC[C@@H](C(C)=O)[C@@H]1NC(C)=O: 1.4
- CO[C@@]1(Cc2cc[nH]n2)CCCC[C@H](C(C)=O)[C@H]1NC(C)=O: 1.7